Computed conformers of CS(=O)(=O)CNC(=O)c1cccc(S)c1 (isolated molecules, atoms numbered as in the SMILES, hydrogens last, ±0.4 kJ/mol)

| conformer | shape | energy above the lowest (kJ/mol) |
| --- | --- | --- |
| 1 | C1-S2-C5-N6 70°; S2-C5-N6-C7 -96°; C5-N6-C7-O8 -4°; N6-C7-C9-C10 20°; C12-C13-S14-H25 179° | 0.0 |
| 2 | C1-S2-C5-N6 70°; S2-C5-N6-C7 -99°; C5-N6-C7-O8 -7°; N6-C7-C9-C10 -27°; C12-C13-S14-H25 -178° | 0.0 |
| 3 | C1-S2-C5-N6 70°; S2-C5-N6-C7 -96°; C5-N6-C7-O8 -5°; N6-C7-C9-C10 21°; C12-C13-S14-H25 2° | 0.9 |
| 4 | C1-S2-C5-N6 -70°; S2-C5-N6-C7 97°; C5-N6-C7-O8 10°; N6-C7-C9-C10 -152°; C12-C13-S14-H25 -178° | 1.5 |
| 5 | C1-S2-C5-N6 -69°; S2-C5-N6-C7 95°; C5-N6-C7-O8 4°; N6-C7-C9-C10 158°; C12-C13-S14-H25 -175° | 1.9 |